**Conformers, calculated (gas phase, atoms numbered as in the SMILES, hydrogens last, machine-learned potential, ±0.4 kJ/mol)**

CO/C(CF)=N/CS(C)(=O)=O:

conformer	shape	relative energy (kJ/mol)
1	C1-O2-C3-C4 -178°; O2-C3-C4-F5 -123°; C3-N6-C7-S8 93°; N6-C7-S8-C9 59°	0.0
2	C1-O2-C3-C4 -178°; O2-C3-C4-F5 52°; C3-N6-C7-S8 -83°; N6-C7-S8-C9 -60°	2.9
3	C1-O2-C3-C4 173°; O2-C3-C4-F5 152°; C3-N6-C7-S8 -83°; N6-C7-S8-C9 173°	10.4
4	C1-O2-C3-C4 -178°; O2-C3-C4-F5 -123°; C3-N6-C7-S8 -124°; N6-C7-S8-C9 61°	11.3

CO/C(CF)=N/Cc1ccc(N)cc1:

conformer	shape	relative energy (kJ/mol)
1	C1-O2-C3-C4 -179°; O2-C3-C4-F5 -120°; C3-N6-C7-C8 -115°; N6-C7-C8-C9 105°; C10-C11-N12-H24 27°	0.0
2	C1-O2-C3-C4 180°; O2-C3-C4-F5 -117°; C3-N6-C7-C8 -119°; N6-C7-C8-C9 85°; C10-C11-N12-H24 -156°	0.0
3	C1-O2-C3-C4 177°; O2-C3-C4-F5 126°; C3-N6-C7-C8 -139°; N6-C7-C8-C9 -46°; C10-C11-N12-H24 -156°	0.1
4	C1-O2-C3-C4 178°; O2-C3-C4-F5 28°; C3-N6-C7-C8 -69°; N6-C7-C8-C9 -42°; C10-C11-N12-H24 -156°	2.5
5	C1-O2-C3-C4 180°; O2-C3-C4-F5 -2°; C3-N6-C7-C8 177°; N6-C7-C8-C9 139°; C10-C11-N12-H24 -155°	6.9

CO/C(CF)=N\Cc1ccc(N)cc1:

conformer	shape	relative energy (kJ/mol)
1	C1-O2-C3-C4 -2°; O2-C3-C4-F5 -59°; C3-N6-C7-C8 -82°; N6-C7-C8-C9 -73°; C10-C11-N12-H24 -156°	0.0
2	C1-O2-C3-C4 3°; O2-C3-C4-F5 -60°; C3-N6-C7-C8 -84°; N6-C7-C8-C9 -72°; C10-C11-N12-H24 -27°	0.0
3	C1-O2-C3-C4 0°; O2-C3-C4-F5 -59°; C3-N6-C7-C8 -83°; N6-C7-C8-C9 -70°; C10-C11-N12-H24 27°	0.4
4	C1-O2-C3-C4 9°; O2-C3-C4-F5 -64°; C3-N6-C7-C8 -90°; N6-C7-C8-C9 -76°; C10-C11-N12-H24 156°	0.6
5	C1-O2-C3-C4 -9°; O2-C3-C4-F5 -60°; C3-N6-C7-C8 -172°; N6-C7-C8-C9 -25°; C10-C11-N12-H24 -155°	0.7

CO/C(CF)=N/Cc1ccncc1:

conformer	shape	relative energy (kJ/mol)
1	C1-O2-C3-C4 -178°; O2-C3-C4-F5 -129°; C3-N6-C7-C8 147°; N6-C7-C8-C9 8°	0.0
2	C1-O2-C3-C4 -178°; O2-C3-C4-F5 -127°; C3-N6-C7-C8 -111°; N6-C7-C8-C9 119°	1.9
3	C1-O2-C3-C4 -178°; O2-C3-C4-F5 -129°; C3-N6-C7-C8 -108°; N6-C7-C8-C9 -53°	2.0
4	C1-O2-C3-C4 178°; O2-C3-C4-F5 125°; C3-N6-C7-C8 112°; N6-C7-C8-C9 -36°	2.1
5	C1-O2-C3-C4 174°; O2-C3-C4-F5 140°; C3-N6-C7-C8 -66°; N6-C7-C8-C9 128°	2.5

CO/C(CN(C)C)=N/CC(C)C:

conformer	shape	relative energy (kJ/mol)
1	C1-O2-C3-C4 180°; O2-C3-C4-N5 -115°; C3-C4-N5-C6 -174°; C3-N8-C9-C10 -110°; N8-C9-C10-C11 175°	0.0
2	C1-O2-C3-C4 179°; O2-C3-C4-N5 118°; C3-C4-N5-C6 174°; C3-N8-C9-C10 -144°; N8-C9-C10-C11 63°	1.0
3	C1-O2-C3-C4 -180°; O2-C3-C4-N5 112°; C3-C4-N5-C6 -63°; C3-N8-C9-C10 -118°; N8-C9-C10-C11 66°	1.1
4	C1-O2-C3-C4 -180°; O2-C3-C4-N5 108°; C3-C4-N5-C6 175°; C3-N8-C9-C10 -101°; N8-C9-C10-C11 176°	3.3
5	C1-O2-C3-C4 178°; O2-C3-C4-N5 -76°; C3-C4-N5-C6 -62°; C3-N8-C9-C10 -167°; N8-C9-C10-C11 63°	7.9

CO/C(CN(C)C)=N\CC(C)C:

conformer	shape	relative energy (kJ/mol)
1	C1-O2-C3-C4 -10°; O2-C3-C4-N5 -68°; C3-C4-N5-C6 171°; C3-N8-C9-C10 176°; N8-C9-C10-C11 -62°	0.0
2	C1-O2-C3-C4 -15°; O2-C3-C4-N5 -65°; C3-C4-N5-C6 -65°; C3-N8-C9-C10 -173°; N8-C9-C10-C11 62°	1.0
3	C1-O2-C3-C4 -9°; O2-C3-C4-N5 -69°; C3-C4-N5-C6 -68°; C3-N8-C9-C10 172°; N8-C9-C10-C11 -62°	1.0
4	C1-O2-C3-C4 18°; O2-C3-C4-N5 63°; C3-C4-N5-C6 65°; C3-N8-C9-C10 -86°; N8-C9-C10-C11 -60°	1.3
5	C1-O2-C3-C4 -16°; O2-C3-C4-N5 -65°; C3-C4-N5-C6 -67°; C3-N8-C9-C10 -110°; N8-C9-C10-C11 65°	2.6